A molecule relaxed and distorted: computed positions (Å); atoms in the order of the SMILES, hydrogens last

C=CN[C@H](S)C=C

1.467 eV higher:
atom x y z
C1 1.548 -0.186 -1.937
C2 0.876 0.835 -1.369
N3 0.216 0.789 -0.241
C4 -0.315 -0.505 0.326
S5 -1.652 -1.425 -0.770
C6 -0.857 -0.470 1.688
C7 -0.736 0.716 2.465
H8 2.077 0.000 -2.784
H9 1.584 -1.147 -1.571
H10 0.959 1.759 -1.792
H11 -0.658 1.476 -0.121
H12 0.585 -1.196 0.401
H13 -0.830 -1.386 -1.794
H14 -1.288 -1.284 2.076
H15 -0.310 1.568 2.127
H16 -1.242 0.653 3.398

Relaxed:
atom x y z
C1 1.545 -0.204 -1.965
C2 0.882 0.798 -1.372
N3 0.121 0.735 -0.214
C4 -0.277 -0.529 0.314
S5 -1.572 -1.395 -0.691
C6 -0.836 -0.423 1.701
C7 -0.791 0.672 2.457
H8 2.153 0.009 -2.828
H9 1.530 -1.221 -1.601
H10 0.941 1.796 -1.785
H11 -0.605 1.432 -0.166
H12 0.594 -1.184 0.328
H13 -0.854 -1.408 -1.822
H14 -1.300 -1.326 2.079
H15 -0.317 1.579 2.114
H16 -1.214 0.670 3.450